# Bonds broken and formed (calculated, isolated molecules, 298.15 K, bond dissociation enthalpies in kcal/mol, machine-learned potential, ±0.7 kcal/mol)

N#CC(N)(CCc1ccccc1)c1ccncc1 + [H][H] (hydrogen) -> N#CC(N)CCc1ccccc1 + c1ccncc1 (pyridine): ΔH -5.8 kcal/mol
  broken: C-C in N#CC(N)(CCc1ccccc1)c1ccncc1 86.1, H-H in [H][H] (hydrogen) 104.1
  formed: C-H in N#CC(N)CCc1ccccc1 84.1, C-H in c1ccncc1 (pyridine) 111.9